Reaction enthalpies from bond strengths, calculated (isolated molecules, 298.15 K, bond dissociation enthalpies in kJ/mol, ±2 kJ/mol)

NCc1cc(C(N)=O)[nH]n1 + hydrogen chloride (Cl) -> NCl + Cc1cc(C(N)=O)[nH]n1; broken N-C in NCc1cc(C(N)=O)[nH]n1 318, Cl-H in hydrogen chloride (Cl) 431; formed N-Cl in NCl 256, C-H in Cc1cc(C(N)=O)[nH]n1 386; ΔH 749 - 642 = 107 kJ/mol